## Electron affinities of radicals (calculated, gas phase, 298.15 K, ±2 kJ/mol)

radical	anion	electron affinity (kJ/mol)
CC(C)(C)C1CCC[C](S(C)(=O)=O)O1	CC(C)(C)C1CCC[C-](S(C)(=O)=O)O1	155.5
[CH2]S(=O)(=O)C1CCCC(C(C)(C)C)O1	[CH2-]S(=O)(=O)C1CCCC(C(C)(C)C)O1	225.9